Electron affinities of radicals, calculated (gas phase, 298.15 K, ±2 kJ/mol):

| radical | anion | electron affinity (kJ/mol) |
| --- | --- | --- |
| O=Cc1cccc(NC(=O)[CH]CO)c1 | O=Cc1cccc(NC(=O)[CH-]CO)c1 | 227.7 |
| O=Cc1cccc([N]C(=O)CCO)c1 | O=Cc1cccc([N-]C(=O)CCO)c1 | 324.2 |